Geometry and vibrations of CC(=O)Nc1ccc(C[C@@]2(C)C[C@H]([N+](=O)[O-])[C@H]2Br)cc1, C14H17BrN2O3 (calculated, isolated molecules, Å, at the energy minimum)

37
CC(=O)Nc1ccc(C[C@@]2(C)C[C@H]([N+](=O)[O-])[C@H]2Br)cc1 C14H17BrN2O3
C 1.8790 1.7489 -0.2700
C 1.8193 0.3939 0.0111
H -0.9865 -0.3706 -1.6934
Br 0.6989 -5.0378 0.5307
H 0.1376 6.5241 -2.7948
N 1.0289 3.7345 -1.2961
H 1.6927 6.1258 -2.0313
O -3.7715 -4.5124 0.4355
H -1.9071 -1.1559 0.3366
H 0.2058 -2.3883 -0.9720
C 0.6498 -1.5804 2.3725
H 0.1148 -1.8461 3.2842
C -0.4191 -3.6653 1.2976
H 0.6949 -0.4941 2.3080
C -0.1448 1.5815 -1.5639
C 0.1758 4.5720 -1.9685
C -0.0446 -2.1656 1.1619
H 2.5985 -0.0556 0.6127
H -1.7896 -3.5553 -0.4325
C 0.8952 2.3572 -1.0537
H 0.2777 6.4866 -1.0353
H -0.5679 -3.9333 2.3395
H 1.6699 -1.9612 2.4504
C 0.6117 6.0183 -1.9608
H -0.9002 2.0375 -2.1802
C -1.7589 -3.3792 0.6360
H 1.6993 -2.2844 -0.0702
O -0.8508 4.2046 -2.5032
O -3.0040 -4.1509 2.4338
C 0.7772 -0.3976 -0.4755
H 2.6993 2.3418 0.1158
H 1.8422 4.1644 -0.8918
N -2.9388 -4.0784 1.2154
C -0.1845 0.2216 -1.2704
C -1.5748 -1.9072 1.0469
H -2.0202 -1.7296 2.0237
C 0.6949 -1.8633 -0.1487

Harmonic vibrations (cm^-1): 20, 24, 28, 36, 44, 55, 80, 85, 98, 120, 156, 177, 188, 230, 245, 289, 315, 329, 338, 367, 390, 405, 420, 432, 483, 518, 526, 544, 572, 614, 645, 668, 691, 715, 744, 752, 807, 825, 836, 860, 871, 892, 910, 922, 955, 969, 974, 990, 994, 1016, 1021, 1037, 1058, 1058, 1116, 1136, 1145, 1158, 1192, 1203, 1229, 1235, 1240, 1258, 1264, 1271, 1298, 1334, 1343, 1351, 1354, 1367, 1403, 1404, 1417, 1440, 1478, 1483, 1485, 1497, 1502, 1507, 1547, 1566, 1612, 1638, 1665, 1765, 3030, 3038, 3052, 3084, 3086, 3106, 3121, 3126, 3133, 3154, 3163, 3167, 3169, 3170, 3183, 3256, 3635
Zero-point energy: 777 kJ/mol
Entropy at 298.15 K (vibrations below 60 cm^-1 counted as 60): 623.2 J/(mol K)
Rotational constants (GHz): 0.559, 0.103, 0.094